Distorted molecules, computed positions (Å) and forces (meV/Å, ±9). Atoms in the order of the SMILES, hydrogens last

# COc1ccc(/C(=C\NC(C)=O)C2CC2)cc1

Energy above the relaxed shape: 376 meV

34
positions, forces
C 1.384 4.089 2.996 -31 25 -17
O 2.020 3.367 1.960 -51 -3 28
C 1.262 2.467 1.281 199 338 275
C 1.912 1.768 0.263 414 1693 1705
C 1.172 0.877 -0.401 2962 -3314 -4951
C -0.130 0.547 -0.236 -1967 165 1003
C -0.867 -0.456 -1.040 157 35 -63
C -0.387 -1.688 -1.266 60 -51 1
N 0.788 -2.196 -0.712 -72 26 -14
C 1.212 -3.477 -0.947 3 -47 -24
C 2.469 -3.879 -0.220 -17 -9 9
O 0.620 -4.235 -1.692 23 37 28
C -2.190 -0.037 -1.574 31 26 33
C -3.217 -1.022 -2.046 20 -42 0
C -3.445 -0.275 -0.764 -26 20 11
C -0.765 1.272 0.770 -481 8 195
C -0.085 2.221 1.531 -59 -1 21
H 2.142 4.741 3.416 4 5 7
H 0.559 4.691 2.609 24 -14 12
H 1.009 3.418 3.771 4 -1 8
H 2.951 1.987 0.064 -72 -140 -126
H 1.730 0.316 -1.290 -1161 1154 1855
H -0.897 -2.405 -1.891 3 12 15
H 1.299 -1.627 -0.059 21 16 -5
H 2.239 -4.723 0.427 4 9 -8
H 3.200 -4.212 -0.952 5 -3 -5
H 2.896 -3.075 0.377 1 2 0
H -2.172 0.907 -2.104 -2 8 -8
H -3.806 -0.745 -2.905 -5 0 -10
H -2.994 -2.076 -1.971 -7 24 -4
H -4.197 0.501 -0.745 13 -5 -1
H -3.333 -0.834 0.153 6 -4 5
H -1.813 1.093 0.972 -10 42 42
H -0.615 2.755 2.305 14 -13 -18

# NCC(=O)/C=C\c1ccc(C(F)(F)F)cc1

Energy above the relaxed shape: 3765 meV

26
positions, forces
N -1.805 -1.552 2.496 11 -5 15
C -1.842 -1.620 1.053 10 -3 15
C -0.893 -2.628 0.423 -186 94 124
O -0.375 -3.507 1.082 9 32 -117
C -0.712 -2.580 -1.058 86 -103 463
C -0.241 -1.538 -1.756 -2506 -5062 -4113
C 0.038 -0.285 -1.554 6524 524 12379
C 0.982 -0.232 -0.003 -1210 963 -1791
C 1.421 0.979 0.517 -369 -2234 -297
C 1.143 2.161 -0.157 -768 912 -1453
C 1.646 3.471 0.370 -7 119 -58
F 1.905 3.420 1.679 -20 -19 -23
F 0.763 4.456 0.172 19 -11 9
F 2.782 3.843 -0.240 -12 -33 36
C 0.443 2.136 -1.360 1147 714 1726
C 0.012 0.925 -1.878 -2410 4212 -5317
H -1.767 -2.492 2.872 -3 14 -7
H -0.948 -1.104 2.793 -8 5 -13
H -1.672 -0.634 0.623 30 4 -7
H -2.842 -1.921 0.723 4 0 -5
H -0.972 -3.493 -1.579 282 7 -3
H -0.196 -1.627 -2.835 -219 -1242 -570
H 1.225 -1.153 0.510 -25 -173 -173
H 1.983 1.002 1.440 28 -44 48
H 0.234 3.058 -1.882 -42 -112 -46
H -0.533 0.902 -2.811 -365 1444 -821